## Conformers (computed, isolated molecules, atoms numbered as in the SMILES, hydrogens last, ±0.1 kcal/mol)

### CC(=O)NCO/C=C\OC(C)=O

{"conformer": "1", "shape": "C1-C2-N4-C5 175°; C2-N4-C5-O6 -97°; N4-C5-O6-C7 71°; C5-O6-C7-C8 -173°; C7-C8-O9-C10 179°", "energy_above_the_lowest_kcal_per_mol": 0.00}
{"conformer": "2", "shape": "C1-C2-N4-C5 174°; C2-N4-C5-O6 -115°; N4-C5-O6-C7 64°; C5-O6-C7-C8 42°; C7-C8-O9-C10 -157°", "energy_above_the_lowest_kcal_per_mol": 0.86}
{"conformer": "3", "shape": "C1-C2-N4-C5 13°; C2-N4-C5-O6 72°; N4-C5-O6-C7 72°; C5-O6-C7-C8 0°; C7-C8-O9-C10 175°", "energy_above_the_lowest_kcal_per_mol": 1.71}
{"conformer": "4", "shape": "C1-C2-N4-C5 8°; C2-N4-C5-O6 72°; N4-C5-O6-C7 67°; C5-O6-C7-C8 165°; C7-C8-O9-C10 -177°", "energy_above_the_lowest_kcal_per_mol": 3.17}
{"conformer": "5", "shape": "C1-C2-N4-C5 15°; C2-N4-C5-O6 72°; N4-C5-O6-C7 179°; C5-O6-C7-C8 160°; C7-C8-O9-C10 -179°", "energy_above_the_lowest_kcal_per_mol": 3.45}

### Cc1ccc([C@@H](F)C[N+](=O)[O-])cc1

{"conformer": "1", "shape": "C4-C5-C6-F7 150°; C5-C6-C8-N9 176°; C6-C8-N9-O10 129°", "energy_above_the_lowest_kcal_per_mol": 0.00}
{"conformer": "2", "shape": "C4-C5-C6-F7 147°; C5-C6-C8-N9 63°; C6-C8-N9-O10 55°", "energy_above_the_lowest_kcal_per_mol": 0.58}
{"conformer": "3", "shape": "C4-C5-C6-F7 150°; C5-C6-C8-N9 -48°; C6-C8-N9-O10 105°", "energy_above_the_lowest_kcal_per_mol": 2.11}

### CC(=O)OCNC(=O)CC=O

{"conformer": "1", "shape": "C1-C2-O4-C5 -180°; C2-O4-C5-N6 -68°; O4-C5-N6-C7 -92°; C5-N6-C7-O8 -5°; N6-C7-C9-C10 -127°", "energy_above_the_lowest_kcal_per_mol": 0.00}
{"conformer": "2", "shape": "C1-C2-O4-C5 178°; C2-O4-C5-N6 68°; O4-C5-N6-C7 92°; C5-N6-C7-O8 6°; N6-C7-C9-C10 -126°", "energy_above_the_lowest_kcal_per_mol": 0.07}
{"conformer": "3", "shape": "C1-C2-O4-C5 -174°; C2-O4-C5-N6 65°; O4-C5-N6-C7 77°; C5-N6-C7-O8 20°; N6-C7-C9-C10 79°; hydrogen bond N6-H···O3 2.30 Å", "energy_above_the_lowest_kcal_per_mol": 0.23}
{"conformer": "4", "shape": "C1-C2-O4-C5 178°; C2-O4-C5-N6 180°; O4-C5-N6-C7 85°; C5-N6-C7-O8 5°; N6-C7-C9-C10 25°; hydrogen bond N6-H···O11 1.96 Å", "energy_above_the_lowest_kcal_per_mol": 1.34}
{"conformer": "5", "shape": "C1-C2-O4-C5 -178°; C2-O4-C5-N6 179°; O4-C5-N6-C7 -87°; C5-N6-C7-O8 -3°; N6-C7-C9-C10 0°; hydrogen bond N6-H···O11 1.94 Å", "energy_above_the_lowest_kcal_per_mol": 1.40}

### ClCCCCCC1CC1

{"conformer": "1", "shape": "Cl1-C2-C3-C4 -66°; C2-C3-C4-C5 -177°; C3-C4-C5-C6 179°; C4-C5-C6-C7 -178°; C5-C6-C7-C8 -84°", "energy_above_the_lowest_kcal_per_mol": 0.00}
{"conformer": "2", "shape": "Cl1-C2-C3-C4 180°; C2-C3-C4-C5 180°; C3-C4-C5-C6 -180°; C4-C5-C6-C7 179°; C5-C6-C7-C8 155°", "energy_above_the_lowest_kcal_per_mol": 0.09}
{"conformer": "3", "shape": "Cl1-C2-C3-C4 61°; C2-C3-C4-C5 59°; C3-C4-C5-C6 175°; C4-C5-C6-C7 179°; C5-C6-C7-C8 154°", "energy_above_the_lowest_kcal_per_mol": 0.14}
{"conformer": "4", "shape": "Cl1-C2-C3-C4 -65°; C2-C3-C4-C5 -177°; C3-C4-C5-C6 179°; C4-C5-C6-C7 64°; C5-C6-C7-C8 -91°", "energy_above_the_lowest_kcal_per_mol": 0.39}
{"conformer": "5", "shape": "Cl1-C2-C3-C4 179°; C2-C3-C4-C5 -180°; C3-C4-C5-C6 177°; C4-C5-C6-C7 65°; C5-C6-C7-C8 149°", "energy_above_the_lowest_kcal_per_mol": 0.44}

### CC(=O)O[C@@H]1CCC[C@@H](CO)C1

{"conformer": "1", "shape": "C1-C2-O4-C5 180°; C2-O4-C5-C6 -81°; C8-C9-C10-O11 -176°; C9-C10-O11-H26 180°; O4 on C5 axial; C10 on C9 equatorial", "energy_above_the_lowest_kcal_per_mol": 0.00}
{"conformer": "2", "shape": "C1-C2-O4-C5 180°; C2-O4-C5-C6 -157°; C8-C9-C10-O11 -60°; C9-C10-O11-H26 -65°; O4 on C5 axial; C10 on C9 equatorial", "energy_above_the_lowest_kcal_per_mol": 0.03}
{"conformer": "3", "shape": "C1-C2-O4-C5 179°; C2-O4-C5-C6 -82°; C8-C9-C10-O11 -62°; C9-C10-O11-H26 -180°; O4 on C5 axial; C10 on C9 equatorial", "energy_above_the_lowest_kcal_per_mol": 0.04}
{"conformer": "4", "shape": "C1-C2-O4-C5 178°; C2-O4-C5-C6 -82°; C8-C9-C10-O11 -178°; C9-C10-O11-H26 64°; O4 on C5 axial; C10 on C9 equatorial", "energy_above_the_lowest_kcal_per_mol": 0.06}
{"conformer": "5", "shape": "C1-C2-O4-C5 -179°; C2-O4-C5-C6 -157°; C8-C9-C10-O11 -61°; C9-C10-O11-H26 -177°; O4 on C5 equatorial; C10 on C9 axial", "energy_above_the_lowest_kcal_per_mol": 0.89}

### O=CC[C@@H](CB(O)O)C(F)(F)F

{"conformer": "1", "shape": "O1-C2-C3-C4 5°; C2-C3-C4-C5 70°; C3-C4-C5-B6 -125°; C4-C5-B6-O7 50°; C5-B6-O7-H19 4°; hydrogen bond O7-H···O1 1.94 Å", "energy_above_the_lowest_kcal_per_mol": 0.00}
{"conformer": "2", "shape": "O1-C2-C3-C4 7°; C2-C3-C4-C5 71°; C3-C4-C5-B6 62°; C4-C5-B6-O7 120°; C5-B6-O7-H19 -5°", "energy_above_the_lowest_kcal_per_mol": 1.51}
{"conformer": "3", "shape": "O1-C2-C3-C4 4°; C2-C3-C4-C5 72°; C3-C4-C5-B6 -166°; C4-C5-B6-O7 39°; C5-B6-O7-H19 178°", "energy_above_the_lowest_kcal_per_mol": 1.88}
{"conformer": "4", "shape": "O1-C2-C3-C4 -92°; C2-C3-C4-C5 60°; C3-C4-C5-B6 53°; C4-C5-B6-O7 107°; C5-B6-O7-H19 -4°; hydrogen bond O8-H···O1 1.94 Å", "energy_above_the_lowest_kcal_per_mol": 3.20}